# Electron affinities of radicals, computed (isolated molecules, 298.15 K, ±1.8 kJ/mol)

radical,anion,electron affinity (kJ/mol)
[O]c1ccc(Cl)[nH]1,[O-]c1ccc(Cl)[nH]1,160.4
OC1=CC=C(Cl)[N]1,Oc1ccc(Cl)[n-]1,200.9
C[CH]C(=O)CC(C)(C)C,C[CH-]C(=O)CC(C)(C)C,166.1
CCC(=O)[CH]C(C)(C)C,CCC(=O)[CH-]C(C)(C)C,178.7
[C]#CC(C)(C)CN,[C-]#CC(C)(C)CN,299.2
C#CC(C)(C)C[NH],C#CC(C)(C)C[NH-],104.9
C=C[C](C=O)C(C)(C)C,C=C[C-](C=O)C(C)(C)C,180.9